Bond lengths and angles (calculated, isolated molecules, atoms numbered as in the SMILES, hydrogens last)

C[Si](C)(C)c1n[nH]c(/N=C\n2nnnc2CO)n1

bond	length (Å)
C1-Si2	1.862
Si2-C3	1.863
Si2-C4	1.858
Si2-C5	1.883
C5:N6	1.327
N6:N7	1.353
N7:C8	1.338
C8-N9	1.390
N9=C10	1.264
C10-N11	1.430
N11:N12	1.362
N12:N13	1.284
N13:N14	1.357
N14:C15	1.313
C15-C16	1.495
C16-O17	1.403
C8:N18	1.319
N18:C5	1.379
C15:N11	1.347
C1-H19	1.091
C1-H20	1.091
C1-H21	1.090
C3-H22	1.091
C3-H23	1.091
C3-H24	1.090
C4-H25	1.091
C4-H26	1.090
C4-H27	1.090
N7-H28	1.005
C10-H29	1.081
C16-H30	1.092
C16-H31	1.089
O17-H32	0.974

angle	value (degrees)
C1-Si2-C3	110.7
C1-Si2-C4	111.9
C1-Si2-C5	106.9
C3-Si2-C4	112.4
C3-Si2-C5	106.9
C4-Si2-C5	107.7
Si2-C5-N6	124.3
Si2-C5-N18	122.7
N6-C5-N18	112.9
C5-N6-N7	103.3
N6-N7-C8	110.1
N7-C8-N9	122.0
N7-C8-N18	110.0
N9-C8-N18	127.8

C[Si](C)(C)c1nc(C(=O)NC2CCCCC2)c[nH]1

bond	length (Å)
C1-Si2	1.860
Si2-C3	1.870
Si2-C4	1.861
Si2-C5	1.873
C5:N6	1.325
N6:C7	1.374
C7-C8	1.479
C8=O9	1.225
C8-N10	1.350
N10-C11	1.448
C11-C12	1.527
C12-C13	1.525
C13-C14	1.525
C14-C15	1.525
C15-C16	1.525
C7:C17	1.369
C17:N18	1.365
N18:C5	1.373
C16-C11	1.522
C1-H19	1.090
C1-H20	1.090
C1-H21	1.091
C3-H22	1.092
C3-H23	1.091
C3-H24	1.091
C4-H25	1.091
C4-H26	1.090
C4-H27	1.090
N10-H28	1.008
C11-H29	1.093
C12-H30	1.095
C12-H31	1.090
C13-H32	1.094
C13-H33	1.091
C14-H34	1.094
C14-H35	1.091
C15-H36	1.094
C15-H37	1.091
C16-H38	1.096
C16-H39	1.091
C17-H40	1.074
N18-H41	1.004

angle	value (degrees)
C1-Si2-C3	111.2
C1-Si2-C4	110.8
C1-Si2-C5	108.1
C3-Si2-C4	111.0
C3-Si2-C5	106.7
C4-Si2-C5	108.8
Si2-C5-N6	124.8
Si2-C5-N18	125.8
N6-C5-N18	109.5
C5-N6-C7	106.4
N6-C7-C8	123.1
N6-C7-C17	110.4
C8-C7-C17	126.5
C7-C8-O9	122.0